Computed electron affinities of radicals (gas phase, 298.15 K, ±2 kJ/mol)

radical	anion	electron affinity (kJ/mol)
O=C1[CH]C(=O)N(Cl)C(=O)N1	O=c1[cH-]c(=O)n(Cl)c(=O)[nH]1	355.5
O=C1CC(=O)N(Cl)C(=O)[N]1	O=C1CC(=O)N(Cl)C(=O)[N-]1	439.8
CSc1cccc([N]CNC(C)=O)c1	CSc1cccc([N-]CNC(C)=O)c1	203.4
CSc1cccc(NC[N]C(C)=O)c1	CSc1cccc(NC[N-]C(C)=O)c1	299.2
[CH2]C(=O)NCNc1cccc(SC)c1	[CH2-]C(=O)NCNc1cccc(SC)c1	184.7
O=C[CH]NS(=O)(=O)CC(=O)O	O=C[CH-]NS(=O)(=O)CC(=O)O	289.8
O=CC[N]S(=O)(=O)CC(=O)O	O=CC[N-]S(=O)(=O)CC(=O)O	360.4
O=CCNS(=O)(=O)[CH]C(=O)O	O=CCNS(=O)(=O)[CH-]C(=O)O	330.4
[O]C(=O)CS(=O)(=O)NCC=O	O=CCNS(=O)(=O)CC(=O)[O-]	434.8